Computed reaction enthalpies from bond strengths (gas phase, 298.15 K, bond dissociation enthalpies in kcal/mol, ±0.5 kcal/mol):

CC(C)(C)c1cccc(S)c1 + methane, C -> Cc1cccc(C(C)(C)C)c1 + hydrogen sulfide, S
Broken: C-S in CC(C)(C)c1cccc(S)c1 87.6, C-H in methane, C 104.7
Formed: C-C in Cc1cccc(C(C)(C)C)c1 102.8, S-H in hydrogen sulfide, S 90.9
ΔH = 192.3 - 193.7 = -1.4 kcal/mol

CSC1CCCCC1C1CC1 + hydrogen chloride, Cl -> CSC1C(Cl)CCCC1C1CC1 + hydrogen, [H][H]
Broken: C-H in CSC1CCCCC1C1CC1 97.9, Cl-H in hydrogen chloride, Cl 103.0
Formed: C-Cl in CSC1C(Cl)CCCC1C1CC1 83.3, H-H in hydrogen, [H][H] 104.1
ΔH = 200.9 - 187.4 = 13.5 kcal/mol

CC(=S)C#N + methane, C -> CC(C)=S + hydrogen cyanide, C#N
Broken: C-C in CC(=S)C#N 109.0, C-H in methane, C 104.7
Formed: C-C in CC(C)=S 84.9, C-H in hydrogen cyanide, C#N 126.3
ΔH = 213.7 - 211.2 = 2.5 kcal/mol